Geometry (computed, isolated molecules, Å, at the energy minimum)

CC(=O)O[C@H]1C[C@@H](c2ccccc2)CCC1=O, C14H16O3:

Rotational constants (GHz): 1.117, 0.218, 0.205

33
CC(=O)O[C@H]1C[C@@H](c2ccccc2)CCC1=O
C 2.3733 4.5899 -0.6000
C 1.7962 3.3840 -1.2714
O 1.7167 3.2089 -2.4581
O 1.3549 2.4872 -0.3583
C 0.6267 1.3987 -0.9004
C 0.5188 0.3170 0.1641
C -0.3085 -0.8673 -0.3454
C -0.3769 -1.9741 0.6776
C -0.9474 -1.7582 1.9340
C -1.0072 -2.7805 2.8727
C -0.4970 -4.0391 2.5702
C 0.0705 -4.2665 1.3230
C 0.1286 -3.2394 0.3859
C -1.7027 -0.3978 -0.7718
C -1.6259 0.7086 -1.8298
C -0.7676 1.8393 -1.3236
O -1.1510 2.9770 -1.1974
H 1.5476 5.2253 -0.2832
H 2.9950 5.1322 -1.3034
H 2.9393 4.3053 0.2823
H 1.1405 1.0130 -1.7842
H 0.0508 0.7450 1.0536
H 1.5193 -0.0097 0.4473
H 0.1935 -1.2700 -1.2317
H -1.3480 -0.7847 2.1856
H -1.4509 -2.5948 3.8408
H -0.5417 -4.8338 3.3011
H 0.4690 -5.2409 1.0777
H 0.5733 -3.4218 -0.5842
H -2.2387 -0.0221 0.1033
H -2.2751 -1.2420 -1.1566
H -1.1669 0.3102 -2.7389
H -2.6085 1.1012 -2.0807

C[C@H](O)[C@@H]1Cc2cccc(CN)c2N1, C11H16N2O:

Rotational constants (GHz): 1.069, 0.519, 0.385

30
C[C@H](O)[C@@H]1Cc2cccc(CN)c2N1
C -3.3504 1.3270 0.3257
C -2.8071 -0.0801 0.5060
O -2.5007 -0.3366 1.8647
C -1.5716 -0.3258 -0.3548
C -1.0656 -1.7820 -0.3073
C 0.4309 -1.6194 -0.3156
C 1.4540 -2.5327 -0.5016
C 2.7760 -2.0909 -0.4226
C 3.0537 -0.7535 -0.1527
C 2.0350 0.1782 0.0525
C 2.3084 1.6212 0.3583
N 1.6176 2.4888 -0.6074
C 0.7258 -0.2870 -0.0386
N -0.4386 0.4654 0.1648
H -3.6612 1.4967 -0.7058
H -4.2057 1.4816 0.9796
H -2.5887 2.0637 0.5849
H -3.5741 -0.8055 0.2272
H -1.6425 0.0811 2.0117
H -1.7909 -0.0418 -1.3903
H -1.4429 -2.3700 -1.1420
H -1.3962 -2.2519 0.6216
H 1.2368 -3.5708 -0.7148
H 3.5883 -2.7865 -0.5773
H 4.0833 -0.4220 -0.0991
H 1.9097 1.8640 1.3464
H 3.3900 1.7823 0.3921
H 1.7767 3.4612 -0.3789
H 2.0001 2.3372 -1.5320
H -0.3500 1.4078 -0.1946

CCO[C@]1(CCc2ccnnn2)N[C@H](CC(N)=O)[C@H]1CO, C13H21N5O3:

Rotational constants (GHz): 0.427, 0.179, 0.137

42
CCO[C@]1(CCc2ccnnn2)N[C@H](CC(N)=O)[C@H]1CO
C 1.0766 1.8773 -3.7106
C 0.9919 0.5033 -3.0839
O -0.1456 0.4152 -2.2312
C 0.0803 0.4516 -0.8519
C -1.2721 0.7108 -0.2093
C -2.3793 -0.2469 -0.6569
C -3.5689 -0.1055 0.2380
C -3.6268 -0.7155 1.4842
C -4.7682 -0.4693 2.2126
N -5.7535 0.3158 1.7573
N -5.6348 0.8757 0.5698
N -4.5676 0.6755 -0.1910
N 1.1122 1.4079 -0.3902
C 1.5394 0.4454 0.6495
C 3.0137 0.4119 0.9696
C 3.3076 -0.6508 2.0106
N 4.6183 -0.9102 2.2233
O 2.4289 -1.2375 2.6254
C 0.9300 -0.6782 -0.2023
C 0.3579 -1.9151 0.4632
O -0.3440 -1.6464 1.6652
H 1.2370 2.6298 -2.9413
H 1.9035 1.9208 -4.4203
H 0.1538 2.1073 -4.2397
H 0.8647 -0.2633 -3.8487
H 1.9058 0.2896 -2.5304
H -1.5683 1.7324 -0.4612
H -1.1549 0.6477 0.8731
H -2.6672 -0.0320 -1.6823
H -2.0251 -1.2751 -0.6057
H -2.8154 -1.3329 1.8464
H -4.9347 -0.8935 3.1929
H 0.7370 2.2831 -0.0400
H 0.9748 0.5584 1.5769
H 3.5980 0.2255 0.0662
H 3.3394 1.3770 1.3670
H 5.3369 -0.4110 1.7367
H 4.8695 -1.5731 2.9334
H 1.6674 -0.9989 -0.9424
H 1.1747 -2.6116 0.6651
H -0.3338 -2.4187 -0.2112
H 0.3406 -1.4764 2.3239

CCO[C@]1(CCc2ccnnn2)N[C@H](CC(N)=O)[C@@H]1CO, C13H21N5O3:

Rotational constants (GHz): 0.489, 0.146, 0.132

42
CCO[C@]1(CCc2ccnnn2)N[C@H](CC(N)=O)[C@@H]1CO
C -3.6191 1.3163 0.2326
C -2.2355 1.1564 -0.3474
O -1.4714 0.3664 0.5622
C -0.2493 -0.1092 0.0306
C 0.7036 1.0377 -0.2752
C 0.9150 1.9612 0.9237
C 1.7590 3.1368 0.5480
C 3.0828 3.2885 0.9211
C 3.7111 4.4250 0.4550
N 3.0858 5.3227 -0.3111
N 1.8196 5.1225 -0.6363
N 1.1587 4.0577 -0.2226
N -0.4149 -1.0522 -1.0778
C 0.4987 -2.0233 -0.4334
C 0.0414 -3.4587 -0.5318
C 0.0557 -3.8993 -1.9815
N -0.7012 -4.9947 -2.2568
O 0.7218 -3.3399 -2.8339
C 0.3575 -1.2407 0.8953
C -0.5382 -1.8110 1.9821
O -1.8293 -2.1799 1.5437
H -4.2303 1.9333 -0.4241
H -3.5703 1.7946 1.2091
H -4.1029 0.3475 0.3453
H -1.7618 2.1323 -0.4847
H -2.2745 0.6478 -1.3140
H 1.6572 0.6108 -0.5966
H 0.3181 1.6213 -1.1139
H -0.0524 2.3215 1.2711
H 1.3838 1.4147 1.7438
H 3.5900 2.5628 1.5403
H 4.7430 4.6522 0.6832
H -0.1165 -0.7322 -1.9912
H 1.5156 -1.9487 -0.8239
H 0.7204 -4.1123 0.0231
H -0.9544 -3.5651 -0.1048
H -1.3767 -5.3265 -1.5960
H -0.7817 -5.2789 -3.2160
H 1.3121 -0.9736 1.3518
H -0.0788 -2.7144 2.3860
H -0.6020 -1.0821 2.7966
H -2.1896 -1.3872 1.1286

CCO[C@]1(CCc2ccnnn2)N[C@@H](CC(N)=O)[C@@H]1CO, C13H21N5O3:

Rotational constants (GHz): 0.665, 0.166, 0.155

42
CCO[C@]1(CCc2ccnnn2)N[C@@H](CC(N)=O)[C@@H]1CO
C -1.1339 2.9773 0.8811
C -0.6041 2.0874 -0.2163
O -0.4292 0.7854 0.3366
C 0.1105 -0.1876 -0.5323
C 1.5527 0.0892 -0.9126
C 2.5034 0.1059 0.2842
C 2.3663 1.3111 1.1655
C 2.1012 1.2297 2.5232
C 2.0644 2.4295 3.1982
N 2.2477 3.6038 2.5827
N 2.4748 3.6193 1.2828
N 2.5470 2.5014 0.5779
N -0.7515 -0.5016 -1.6966
C -1.3813 -1.6300 -0.9628
C -1.5513 -2.9037 -1.7700
C -2.5742 -2.7408 -2.8762
N -2.1739 -1.9175 -3.8818
O -3.6580 -3.2926 -2.8640
C -0.2219 -1.5865 0.0491
C -0.6002 -1.7418 1.4958
O 0.5860 -1.7764 2.2898
H -1.2961 3.9836 0.4989
H -0.4208 3.0363 1.7011
H -2.0766 2.5911 1.2648
H -1.3176 2.0497 -1.0461
H 0.3416 2.4746 -0.5978
H 1.8558 -0.7036 -1.5959
H 1.6287 1.0267 -1.4645
H 2.3624 -0.7904 0.8885
H 3.5276 0.0982 -0.0930
H 1.9195 0.2787 3.0005
H 1.8767 2.4927 4.2610
H -1.3867 0.2440 -1.9515
H -2.3291 -1.3515 -0.4921
H -0.5849 -3.1742 -2.1993
H -1.8954 -3.7110 -1.1261
H -1.3397 -1.3671 -3.7727
H -2.8371 -1.6919 -4.6004
H 0.5553 -2.3063 -0.2127
H -1.1531 -2.6797 1.6056
H -1.2436 -0.9156 1.8013
H 0.3387 -2.0457 3.1760

CS[C@H](CC1CCCC1)C[C@H]1[C@H](O)CCCC[C@H]1Cl, C16H29ClOS:

Rotational constants (GHz): 0.435, 0.185, 0.157

48
CS[C@H](CC1CCCC1)C[C@H]1[C@H](O)CCCC[C@H]1Cl
C -0.8528 -2.4646 2.2959
S 0.3974 -1.1920 2.5546
C -0.1867 0.1154 1.4305
C -1.4456 0.7946 1.9718
C -1.9221 1.9833 1.1476
C -0.8833 3.0928 0.9667
C -1.6968 4.3393 0.5671
C -3.1578 4.0412 0.9845
C -3.0879 2.7377 1.7844
C -0.3731 -0.3610 -0.0097
C 0.7733 -1.1623 -0.6282
C 0.2459 -1.8153 -1.9172
O -0.6361 -2.8783 -1.5361
C 1.2711 -2.3088 -2.9306
C 2.5171 -2.9795 -2.3538
C 3.6131 -1.9749 -2.0122
C 3.3490 -1.1168 -0.7838
C 2.0482 -0.3293 -0.7242
Cl 1.9453 0.8764 -2.0689
H -0.8852 -2.7855 1.2561
H -0.5612 -3.3061 2.9199
H -1.8380 -2.1254 2.6069
H 0.6307 0.8395 1.4776
H -1.2402 1.1346 2.9903
H -2.2504 0.0572 2.0398
H -2.2458 1.6430 0.1584
H -0.3829 3.2584 1.9255
H -0.1127 2.8469 0.2356
H -1.6332 4.5132 -0.5059
H -1.3122 5.2332 1.0551
H -3.6026 4.8553 1.5541
H -3.7768 3.8936 0.0993
H -4.0213 2.1751 1.7688
H -2.8427 2.9457 2.8300
H -1.2813 -0.9644 -0.0691
H -0.5424 0.5176 -0.6384
H 1.0297 -1.9759 0.0583
H -0.4044 -1.1002 -2.4228
H -0.0918 -3.6233 -1.2688
H 1.5868 -1.4701 -3.5521
H 0.7339 -2.9987 -3.5833
H 2.9110 -3.6795 -3.0917
H 2.2706 -3.5805 -1.4706
H 4.5534 -2.5035 -1.8447
H 3.7702 -1.3282 -2.8785
H 3.3418 -1.7513 0.1085
H 4.1740 -0.4131 -0.6615
H 2.1051 0.2945 0.1648